# Conformers, calculated (isolated molecules, atoms numbered as in the SMILES, hydrogens last, ±0.1 kcal/mol)

## CC(=O)[C@H]1C[C@@H](CN)[C@H]2SCC[C@H]21

conformer	shape	energy above the lowest (kcal/mol)
1	C1-C2-C4-C5 165°; C5-C6-C7-N8 -179°; C6-C7-N8-H23 -72°	0.00
2	C1-C2-C4-C5 157°; C5-C6-C7-N8 177°; C6-C7-N8-H23 -66°	0.09
3	C1-C2-C4-C5 156°; C5-C6-C7-N8 -66°; C6-C7-N8-H23 -173°	0.30
4	C1-C2-C4-C5 157°; C5-C6-C7-N8 -64°; C6-C7-N8-H23 63°	0.68

## CC(=O)[C@H]1C[C@H](CN)CS1

conformer	shape	energy above the lowest (kcal/mol)
1	C1-C2-C4-C5 173°; C5-C6-C7-N8 -180°; C6-C7-N8-H20 175°	0.00
2	C1-C2-C4-C5 171°; C5-C6-C7-N8 62°; C6-C7-N8-H20 61°	0.43
3	C1-C2-C4-C5 174°; C5-C6-C7-N8 65°; C6-C7-N8-H20 -60°	0.45
4	C1-C2-C4-C5 172°; C5-C6-C7-N8 -61°; C6-C7-N8-H20 159°	0.85
5	C1-C2-C4-C5 173°; C5-C6-C7-N8 -58°; C6-C7-N8-H20 -60°	1.25

## CC(=O)[C@H]1C[C@H](CO)C[C@]1(Br)NN

conformer	shape	energy above the lowest (kcal/mol)
1	C1-C2-C4-C5 7°; C5-C6-C7-O8 -57°; C6-C7-O8-H23 -179°; C9-C10-N12-N13 59°; C10-N12-N13-H27 -76°; hydrogen bond N12-H···O3 2.11 Å	0.00
2	C1-C2-C4-C5 6°; C5-C6-C7-O8 62°; C6-C7-O8-H23 65°; C9-C10-N12-N13 60°; C10-N12-N13-H27 -76°; hydrogen bond N12-H···O3 2.12 Å	0.98
3	C1-C2-C4-C5 4°; C5-C6-C7-O8 -175°; C6-C7-O8-H23 -66°; C9-C10-N12-N13 59°; C10-N12-N13-H27 -76°; hydrogen bond N12-H···O3 2.13 Å	1.05
4	C1-C2-C4-C5 8°; C5-C6-C7-O8 65°; C6-C7-O8-H23 180°; C9-C10-N12-N13 56°; C10-N12-N13-H27 -161°; hydrogen bond N12-H···O3 2.12 Å	1.14
5	C1-C2-C4-C5 -24°; C5-C6-C7-O8 -60°; C6-C7-O8-H23 179°; C9-C10-N12-N13 174°; C10-N12-N13-H27 71°	3.70

## CC(=O)[C@H]1C[C@@H](CO)C[C@]1(Br)NN

conformer	shape	energy above the lowest (kcal/mol)
1	C1-C2-C4-C5 140°; C5-C6-C7-O8 178°; C6-C7-O8-H23 67°; C9-C10-N12-N13 177°; C10-N12-N13-H27 -35°	0.00
2	C1-C2-C4-C5 140°; C5-C6-C7-O8 -66°; C6-C7-O8-H23 75°; C9-C10-N12-N13 177°; C10-N12-N13-H27 84°	0.06
3	C1-C2-C4-C5 -17°; C5-C6-C7-O8 -176°; C6-C7-O8-H23 -175°; C9-C10-N12-N13 171°; C10-N12-N13-H27 -42°; hydrogen bond N13-H···O3 2.14 Å	0.06
4	C1-C2-C4-C5 -16°; C5-C6-C7-O8 -61°; C6-C7-O8-H23 177°; C9-C10-N12-N13 171°; C10-N12-N13-H27 -42°; hydrogen bond N13-H···O3 2.14 Å	0.19
5	C1-C2-C4-C5 -22°; C5-C6-C7-O8 57°; C6-C7-O8-H23 176°; C9-C10-N12-N13 176°; C10-N12-N13-H27 70°	0.68